## Computed reaction enthalpies from bond strengths (gas phase, 298.15 K, bond dissociation enthalpies in kJ/mol, from a machine-learned potential, ±2 kJ/mol)

CC(=O)NCC=NCCl + Br (hydrogen bromide) -> CC(=O)NCC=NCBr + Cl (hydrogen chloride)
Broken: C-Cl in CC(=O)NCC=NCCl 301.0, Br-H in Br (hydrogen bromide) 364.7
Formed: C-Br in CC(=O)NCC=NCBr 243.3, Cl-H in Cl (hydrogen chloride) 431.1
ΔH = 665.7 - 674.4 = -8.7 kJ/mol

CC(=O)NCC=NCF + Cl (hydrogen chloride) -> CC(=O)NC(Cl)C=NCF + [H][H] (hydrogen)
Broken: C-H in CC(=O)NCC=NCF 332.3, Cl-H in Cl (hydrogen chloride) 431.1
Formed: C-Cl in CC(=O)NC(Cl)C=NCF 265.4, H-H in [H][H] (hydrogen) 435.4
ΔH = 763.4 - 700.8 = 62.6 kJ/mol

CC(=O)NCC=NCO + BrBr (bromine) -> CC(=O)NCBr + OCN=CBr
Broken: C-C in CC(=O)NCC=NCO 360.2, Br-Br in BrBr (bromine) 192.5
Formed: C-Br in CC(=O)NCBr 269.9, C-Br in OCN=CBr 303.8
ΔH = 552.7 - 573.7 = -21.0 kJ/mol